Enthalpies of homolysis (computed, gas phase, 298.15 K, some bonds left out, ±0.5 kcal/mol):

O=CC(O)C(O)Oc1ccccc1:

bond: radicals formed | enthalpy of homolysis (kcal/mol)
C-C: [CH]=O + O[CH]C(O)Oc1ccccc1 | 81.0
C-O: O=C[CH]C(O)Oc1ccccc1 + [OH] | 90.6
C-C: O=C[CH]O + O[CH]Oc1ccccc1 | 70.6
C-O: O=CC(O)[CH]Oc1ccccc1 + [OH] | 100.3
C-O: O=CC(O)[CH]O + [O]c1ccccc1 | 69.2
C-O: [O]C(O)C(O)C=O + [c]1ccccc1 | 101.5
C-H: O=[C]C(O)C(O)Oc1ccccc1 + [H] | 91.4
C-H: O=C[C](O)C(O)Oc1ccccc1 + [H] | 82.3
O-H: [O]C(C=O)C(O)Oc1ccccc1 + [H] | 109.7
C-H: O=CC(O)[C](O)Oc1ccccc1 + [H] | 96.4
O-H: [O]C(Oc1ccccc1)C(O)C=O + [H] | 107.7
C-H: O=CC(O)C(O)Oc1[c]cccc1 + [H] | 113.3
C-H: O=CC(O)C(O)Oc1c[c]ccc1 + [H] | 112.5
C-H: O=CC(O)C(O)Oc1cc[c]cc1 + [H] | 113.6

CS(=O)c1cccc(P(C)(C)=O)c1:

C-S: [CH3] + CP(C)(=O)c1cccc([S]=O)c1 | 51.6
C-S: C[S]=O + CP(C)(=O)c1c[c]ccc1 | 66.3
C-P: CS(=O)c1c[c]ccc1 + C[P](C)=O | 97.6
C-P: C[P](=O)c1cccc(S(C)=O)c1 + [CH3] | 85.7
C-H: [CH2]S(=O)c1cccc(P(C)(C)=O)c1 + [H] | 102.4
C-H: CS(=O)c1[c]ccc(P(C)(C)=O)c1 + [H] | 112.7
C-H: CS(=O)c1c[c]cc(P(C)(C)=O)c1 + [H] | 112.9
C-H: CS(=O)c1cc[c]c(P(C)(C)=O)c1 + [H] | 112.1
C-H: [CH2]P(C)(=O)c1cccc(S(C)=O)c1 + [H] | 103.1
C-H: CS(=O)c1[c]c(P(C)(C)=O)ccc1 + [H] | 112.3

CC(C)C1CC(S(C)(=O)=O)OC1=O:

C-C: [CH3] + C[CH]C1CC(S(C)(=O)=O)OC1=O | 88.5
C-C: C[CH]C + CS(=O)(=O)C1C[CH]C(=O)O1 | 84.0
C-S: CC(C)C1C[CH]OC1=O + C[S](=O)=O | 69.2
C-S: CC(C)C1CC([S](=O)=O)OC1=O + [CH3] | 72.8
C-H: [CH2]C(C)C1CC(S(C)(=O)=O)OC1=O + [H] | 101.8
C-H: C[C](C)C1CC(S(C)(=O)=O)OC1=O + [H] | 97.8
C-H: CC(C)[C]1CC(S(C)(=O)=O)OC1=O + [H] | 91.0
C-H: CC(C)C1[CH]C(S(C)(=O)=O)OC1=O + [H] | 98.5
C-H: CC(C)C1C[C](S(C)(=O)=O)OC1=O + [H] | 98.4
C-H: [CH2]S(=O)(=O)C1CC(C(C)C)C(=O)O1 + [H] | 105.4

NC(=O)c1nocc1F:

C-N: [NH2] + O=[C]c1nocc1F | 103.2
C-C: N[C]=O + Fc1[c]noc1 | 105.4
C-F: NC(=O)c1[c]con1 + [F] | 125.3
N-H: [NH]C(=O)c1nocc1F + [H] | 116.3
C-H: NC(=O)c1no[c]c1F + [H] | 121.3

CC(=O)NCC(N)CN:

C-C: [CH3] + NCC(N)CN[C]=O | 88.7
C-N: C[C]=O + [NH]CC(N)CN | 98.3
C-N: CC([NH])=O + [CH2]C(N)CN | 98.7
C-C: [CH2]NC(C)=O + N[CH]CN | 78.5
C-N: CC(=O)NC[CH]CN + [NH2] | 89.5
C-C: CC(=O)NC[CH]N + [CH2]N | 77.1
C-N: [CH2]C(N)CNC(C)=O + [NH2] | 88.1
C-H: [CH2]C(=O)NCC(N)CN + [H] | 98.5
C-H: CC(=O)N[CH]C(N)CN + [H] | 93.3
C-H: CC(=O)NC[C](N)CN + [H] | 91.4
N-H: CC(=O)NCC([NH])CN + [H] | 101.2
C-H: CC(=O)NCC(N)[CH]N + [H] | 92.0
N-H: CC(=O)NCC(N)C[NH] + [H] | 101.9

CN(C)C(C)(C)CS:

C-N: [CH3] + C[N]C(C)(C)CS | 76.0
C-N: C[N]C + C[C](C)CS | 73.5
C-C: C[C](CS)N(C)C + [CH3] | 78.5
C-C: C[C](C)N(C)C + [CH2]S | 75.1
C-S: [CH2]C(C)(C)N(C)C + [SH] | 75.6
C-H: [CH2]N(C)C(C)(C)CS + [H] | 91.4
C-H: [CH2]C(C)(CS)N(C)C + [H] | 102.1
C-H: CN(C)C(C)(C)[CH]S + [H] | 91.7
S-H: CN(C)C(C)(C)C[S] + [H] | 87.4

CN(C)c1cc(CO)[nH]n1:

C-N: [CH3] + C[N]c1cc(CO)[nH]n1 | 70.9
C-N: C[N]C + OCc1c[c]n[nH]1 | 101.4
C-C: CN(C)c1c[c][nH]n1 + [CH2]O | 106.5
C-O: [CH2]c1cc(N(C)C)n[nH]1 + [OH] | 81.0
C-H: [CH2]N(C)c1cc(CO)[nH]n1 + [H] | 91.8
C-H: CN(C)c1[c]c(CO)[nH]n1 + [H] | 119.9
C-H: CN(C)c1cc([CH]O)[nH]n1 + [H] | 84.5
O-H: CN(C)c1cc(C[O])[nH]n1 + [H] | 105.3
N-H: CN(C)C1=N[N]C(CO)=C1 + [H] | 88.9